**Bonds broken and formed (computed, gas phase, 298.15 K, bond dissociation enthalpies in kJ/mol, machine-learned potential, ±2 kJ/mol)**

C=CC=NC(=O)CC=O + ammonia (N) → C=CN + C=NC(=O)CC=O
Broken: C-C in C=CC=NC(=O)CC=O 449.0, N-H in ammonia (N) 448.6
Formed: C-N in C=CN 427.3, C-H in C=NC(=O)CC=O 415.9
ΔH = 897.6 - 843.2 = 54.4 kJ/mol